# Geometry, calculated (gas phase, Å, at the energy minimum)

## O=Cc1ccc2cccc(Br)c2c1, C11H7BrO

Rotational constants (GHz): 0.862, 0.429, 0.286

20
O=Cc1ccc2cccc(Br)c2c1 C11H7BrO
O -4.16 1.45 -0.31
C -3.45 0.50 -0.06
C -1.98 0.53 -0.10
C -1.30 1.72 -0.45
C 0.07 1.74 -0.48
C 0.82 0.57 -0.18
C 2.23 0.59 -0.21
C 2.95 -0.54 0.08
C 2.29 -1.74 0.43
C 0.92 -1.77 0.47
Br 0.08 -3.40 0.94
C 0.14 -0.63 0.17
C -1.28 -0.62 0.20
H -3.89 -0.48 0.21
H -1.88 2.60 -0.68
H 0.60 2.64 -0.74
H 2.74 1.51 -0.48
H 4.03 -0.53 0.06
H 2.86 -2.63 0.67
H -1.81 -1.52 0.46

## O=Cc1ccc2cccc(C3CC3)c2c1, C14H12O

Rotational constants (GHz): 0.938, 0.465, 0.318

27
O=Cc1ccc2cccc(C3CC3)c2c1 C14H12O
O -0.68 -4.24 2.33
C -0.33 -3.50 1.44
C -0.62 -2.06 1.38
C -1.38 -1.44 2.40
C -1.63 -0.10 2.34
C -1.15 0.68 1.26
C -1.40 2.07 1.19
C -0.93 2.81 0.14
C -0.19 2.19 -0.90
C 0.08 0.85 -0.87
C 0.86 0.19 -1.96
C 2.30 -0.17 -1.75
C 1.93 0.93 -2.70
C -0.40 0.06 0.22
C -0.15 -1.33 0.32
H 0.26 -3.89 0.58
H -1.73 -2.05 3.22
H -2.20 0.39 3.12
H -1.97 2.54 1.98
H -1.13 3.87 0.08
H 0.16 2.79 -1.73
H 0.29 -0.51 -2.56
H 2.66 -1.10 -2.16
H 2.74 0.12 -0.80
H 2.15 1.94 -2.38
H 2.04 0.75 -3.75
H 0.43 -1.82 -0.45

## O=Cc1ccc2ccccc2c1, C11H8O

Rotational constants (GHz): 2.403, 0.628, 0.498

20
O=Cc1ccc2ccccc2c1 C11H8O
O 2.01 -3.57 0.80
C 1.73 -3.03 -0.25
C 1.00 -1.75 -0.36
C 0.72 -1.23 -1.64
C 0.04 -0.04 -1.77
C -0.38 0.67 -0.62
C -1.08 1.90 -0.72
C -1.47 2.57 0.41
C -1.18 2.05 1.69
C -0.51 0.87 1.82
C -0.09 0.15 0.67
C 0.60 -1.07 0.77
H 2.01 -3.49 -1.21
H 1.04 -1.77 -2.52
H -0.18 0.36 -2.75
H -1.30 2.30 -1.70
H -2.01 3.51 0.32
H -1.50 2.60 2.57
H -0.28 0.46 2.79
H 0.83 -1.49 1.74

## O=Cc1cccc2ccc(C(=O)O)cc12, C12H8O3

Rotational constants (GHz): 1.029, 0.463, 0.319

23
O=Cc1cccc2ccc(C(=O)O)cc12 C12H8O3
O -2.68 1.85 0.21
C -1.69 2.28 0.77
C -0.36 1.64 0.84
C 0.59 2.34 1.56
C 1.90 1.86 1.71
C 2.25 0.67 1.13
C 1.31 -0.09 0.39
C 1.69 -1.32 -0.21
C 0.78 -2.05 -0.93
C -0.53 -1.57 -1.09
C -1.47 -2.40 -1.88
O -1.19 -3.46 -2.38
O -2.70 -1.86 -2.00
C -0.93 -0.38 -0.53
C -0.02 0.40 0.23
H -1.74 3.24 1.31
H 0.31 3.28 2.01
H 2.62 2.43 2.28
H 3.26 0.28 1.24
H 2.70 -1.67 -0.08
H 1.05 -2.99 -1.39
H -3.22 -2.48 -2.53
H -1.94 -0.02 -0.66

## O=Cc1cccc2ccc(Cl)cc12, C11H7ClO

Rotational constants (GHz): 1.128, 0.554, 0.371

20
O=Cc1cccc2ccc(Cl)cc12 C11H7ClO
O -1.69 -1.76 -2.31
C -0.49 -1.76 -2.14
C 0.27 -0.99 -1.13
C 1.63 -1.17 -1.16
C 2.48 -0.50 -0.25
C 1.94 0.34 0.68
C 0.54 0.56 0.74
C -0.01 1.44 1.70
C -1.36 1.66 1.77
C -2.20 0.99 0.86
Cl -3.90 1.28 0.97
C -1.72 0.12 -0.08
C -0.32 -0.11 -0.17
H 0.16 -2.38 -2.79
H 2.06 -1.84 -1.89
H 3.55 -0.66 -0.30
H 2.58 0.87 1.38
H 0.66 1.95 2.39
H -1.78 2.33 2.50
H -2.39 -0.38 -0.76